Computed electron affinities of radicals (gas phase, 298.15 K, ±1.9 kJ/mol)

{"radical": "[C]#CN1CCC(O)C1", "anion": "[C-]#CN1CCC(O)C1", "electron_affinity_kj_per_mol": 203}
{"radical": "C#CN1CCC([O])C1", "anion": "C#CN1CCC([O-])C1", "electron_affinity_kj_per_mol": 225}